Calculated bond lengths and angles of CP(C)C(=S)Cc1ccc(Cl)cc1 (gas phase, atoms numbered as in the SMILES, hydrogens last)

bond: length (Å)
- C1-P2: 1.838
- P2-C3: 1.824
- P2-C4: 1.814
- C4=S5: 1.632
- C4-C6: 1.514
- C6-C7: 1.516
- C7:C8: 1.394
- C8:C9: 1.390
- C9:C10: 1.387
- C10-Cl11: 1.731
- C10:C12: 1.388
- C12:C13: 1.390
- C13:C7: 1.394

angle: value (degrees)
- C1-P2-C3: 101.1
- C1-P2-C4: 102.8
- C3-P2-C4: 103.0
- P2-C4-S5: 122.3
- P2-C4-C6: 116.2
- S5-C4-C6: 121.1
- C4-C6-C7: 112.7
- C6-C7-C8: 119.9
- C6-C7-C13: 121.5
- C8-C7-C13: 118.6
- C7-C8-C9: 121.3
- C8-C9-C10: 119.0
- C9-C10-Cl11: 119.5
- C9-C10-C12: 120.9